Proton affinities (computed, gas phase, 298.15 K, ±2 kJ/mol):

**O=[N+]([O-])c1ccc(S)s1**

ion formed,atom,proton affinity (kJ/mol)
O=[N+]([O-])c1ccc([SH2+])s1,S,728

**OCc1ccc(S)s1**

ion formed,atom,proton affinity (kJ/mol)
OCc1ccc([SH2+])s1,S,782

**Sc1ccc(S)s1**

ion formed,atom,proton affinity (kJ/mol)
Sc1ccc([SH2+])s1,S,775

**Brc1cc(-c2ccccc2)n[nH]1**

ion formed,atom,proton affinity (kJ/mol)
Brc1cc(-c2ccccc2)[nH+][nH]1,N,903

**Brc1cc(C2CC2)[nH]n1**

ion formed,atom,proton affinity (kJ/mol)
Brc1cc(C2CC2)[nH][nH+]1,N,908

**C#Cc1cc(Br)n[nH]1**

ion formed,atom,proton affinity (kJ/mol)
C#Cc1cc(Br)[nH+][nH]1,N,872